# Computed electron affinities of radicals (gas phase, 298.15 K, machine-learned potential, ±2 kJ/mol)

| radical | anion | electron affinity (kJ/mol) |
| --- | --- | --- |
| CN(C)[CH]C(=O)N(C)CB(O)O | CN(C)[CH-]C(=O)N(C)CB(O)O | 141.9 |
| CN(C)CC(=O)N(C)CB([O])O | CN(C)CC(=O)N(C)CB([O-])O | 315.9 |
| COC(=O)[C]1COC(C(C)=O)C1 | COC(=O)[C-]1COC(C(C)=O)C1 | 196.0 |
| COC(=O)C1CO[C](C(C)=O)C1 | COC(=O)C1CO[C-](C(C)=O)C1 | 118.0 |
| [CH2]C(=O)C1CC(C(=O)OC)CO1 | [CH2-]C(=O)C1CC(C(=O)OC)CO1 | 204.4 |
| [CH2]S(=O)(=O)c1c[nH]c2cc(CC)ccc12 | [CH2-]S(=O)(=O)c1c[nH]c2cc(CC)ccc12 | 210.0 |
| CCc1ccc2c(c1)[N]C=C2S(C)(=O)=O | CCc1ccc2c(S(C)(=O)=O)c[n-]c2c1 | 322.0 |